## Computed bonds broken and formed (isolated molecules, 298.15 K, bond dissociation enthalpies in kJ/mol, from a machine-learned potential, ±2 kJ/mol)

C=CC=C(Cl)C(=O)c1ccc(F)cc1 + hydrogen sulfide, S → C=CC=C(Cl)C(=O)S + fluorobenzene, Fc1ccccc1; broken C-C in C=CC=C(Cl)C(=O)c1ccc(F)cc1 403, S-H in hydrogen sulfide, S 380; formed C-S in C=CC=C(Cl)C(=O)S 307, C-H in fluorobenzene, Fc1ccccc1 476; ΔH 783 - 783 = 0 kJ/mol

CCc1cccc(C(=O)NCOC)c1 + hydrogen, [H][H] → dimethyl ether, COC + CCc1cccc(C(N)=O)c1; broken C-N in CCc1cccc(C(=O)NCOC)c1 396, H-H in hydrogen, [H][H] 435; formed C-H in dimethyl ether, COC 402, N-H in CCc1cccc(C(N)=O)c1 462; ΔH 831 - 864 = -33 kJ/mol

CC(CO)Cc1ccccc1 + chloromethane, CCl → methanol, CO + CC(CCl)Cc1ccccc1; broken O-C in CC(CO)Cc1ccccc1 396, C-Cl in chloromethane, CCl 350; formed O-C in methanol, CO 384, C-Cl in CC(CCl)Cc1ccccc1 361; ΔH 746 - 745 = 1 kJ/mol

O=[N+]([O-])C1COO1 + chlorine, ClCl → O=[N+]([O-])C1(Cl)COO1 + hydrogen chloride, Cl; broken C-H in O=[N+]([O-])C1COO1 395, Cl-Cl in chlorine, ClCl 242; formed C-Cl in O=[N+]([O-])C1(Cl)COO1 316, H-Cl in hydrogen chloride, Cl 431; ΔH 637 - 747 = -110 kJ/mol